Enthalpies of isomers (calculated, isolated molecules, 298.15 K)

**C12H15NS (±3 kJ/mol)**

isomer: enthalpy above the lowest of these (kJ/mol)
- C=C[C@@H](N/C=C\c1cccs1)C(=C)C: 215
- CN(C)/C=C/C=C/C=C/c1cccs1: 202
- C=C[C@@H](N)S/C=C/c1ccc(C)cc1: 140
- Nc1ccc(CC(=S)C2CCC2)cc1: 137
- C=C[C@@H](C)[C@@H]1Cc2cnccc2CS1: 88
- CSC1=CCC[C@@H]1c1ccc(N)cc1: 61
- C(=N\[C@@H]1CCCCS1)/c1ccccc1: 59
- CC(C)(C)c1c[nH]c2cc(S)ccc12: 0

**C4H7BrO (±1.2 kJ/mol)**

- COC/C=C\Br: 149
- CCO/C=C/Br: 126
- CO/C=C/CBr: 121
- C/C=C\OCBr: 118
- OCC/C=C/Br: 102
- OC/C=C/CBr: 99
- CC/C(O)=C/Br: 60
- CCCC(=O)Br: 0

**C9H8F8N2O2S2 (±1.4 kJ/mol)**

- O/N=C/[C@@]1(OC(F)(F)F)SS[C@]2(C(F)(F)F)NCC[C@]21C(F)F: 92
- O/N=C/[C@@]1(OC(F)(F)F)SS[C@@]2(C(F)(F)F)NCC[C@]12C(F)F: 73
- O/N=C/[C@@]1(OC(F)(F)F)SS[C@]2(C(F)(F)F)NCC[C@@]21C(F)F: 16
- O/N=C/[C@@]1(OC(F)(F)F)SS[C@@]2(C(F)(F)F)NCC[C@@]12C(F)F: 0

**C8H12N2O3 (±1 kJ/mol)**

- C=C[C@@H](N/C=C/C(N)=O)C(=O)OC: 13
- C=C[C@@H](N/C=C\C(N)=O)C(=O)OC: 0